Conformers of OC[C@@H]1C=C[C@H](c2ccc(Cl)cc2)C=C1, calculated (gas phase, atoms numbered as in the SMILES, hydrogens last, ±0.004 eV):

conformer,shape,energy above the lowest (eV)
1,H16-O1-C2-C3 -55°; O1-C2-C3-C4 61°; C5-C6-C7-C8 -80°,0.000
2,H16-O1-C2-C3 -180°; O1-C2-C3-C4 63°; C5-C6-C7-C8 -62°,0.059
3,H16-O1-C2-C3 -176°; O1-C2-C3-C4 -171°; C5-C6-C7-C8 -64°,0.065
4,H16-O1-C2-C3 -73°; O1-C2-C3-C4 -174°; C5-C6-C7-C8 -61°,0.068
5,H16-O1-C2-C3 -70°; O1-C2-C3-C4 -61°; C5-C6-C7-C8 -60°,0.076